Reaction thermochemistry (calculated, isolated molecules, 298.15 K, ±0.9 kcal/mol)

reaction	type	heat of reaction (kcal/mol)
CC(C)c1cccc(C(=O)NCCO)c1 + water, O = CC(C)c1cccc(C(=O)O)c1 + ethanolamine, NCCO	hydrolysis of the C(=O)-N bond	5.3
CC(C)c1cccc(C(=O)NCN(C)C)c1 + methane, C = ethane, CC + CCc1cccc(C(=O)NCN(C)C)c1	exchange of groups with methane	3.7
CC(C)c1cccc(C(=O)NCO)c1 + chlorine, ClCl = CC(CCl)c1cccc(C(=O)NCO)c1 + hydrogen chloride, Cl	chlorination of a saturated carbon	-28.1
CC(C)c1cccc(C(=O)NCS(C)(=O)=O)c1 + chlorine, ClCl = CC(C)c1ccc(Cl)c(C(=O)NCS(C)(=O)=O)c1 + hydrogen chloride, Cl	chlorination of the aromatic ring	-26.6